Conformers, computed (isolated molecules, atoms numbered as in the SMILES, hydrogens last, ±0.1 kcal/mol)

CS(=O)(=O)[C@H](CCCO)C(=O)O

| conformer | shape | relative energy (kcal/mol) |
| --- | --- | --- |
| 1 | C1-S2-C5-C6 49°; S2-C5-C6-C7 57°; C5-C6-C7-C8 64°; C6-C7-C8-O9 -62°; C7-C8-O9-H23 -46°; hydrogen bond O9-H···O4 2.05 Å | 0.00 |
| 2 | C1-S2-C5-C6 50°; S2-C5-C6-C7 61°; C5-C6-C7-C8 53°; C6-C7-C8-O9 51°; C7-C8-O9-H23 178° | 1.39 |
| 3 | C1-S2-C5-C6 50°; S2-C5-C6-C7 60°; C5-C6-C7-C8 54°; C6-C7-C8-O9 50°; C7-C8-O9-H23 71° | 2.11 |
| 4 | C1-S2-C5-C6 -167°; S2-C5-C6-C7 170°; C5-C6-C7-C8 177°; C6-C7-C8-O9 179°; C7-C8-O9-H23 178° | 2.60 |
| 5 | C1-S2-C5-C6 50°; S2-C5-C6-C7 168°; C5-C6-C7-C8 177°; C6-C7-C8-O9 -61°; C7-C8-O9-H23 -72° | 2.94 |

CS(=O)(=O)[C@H](C[SiH3])C(=O)O

| conformer | shape | relative energy (kcal/mol) |
| --- | --- | --- |
| 1 | C1-S2-C5-C6 56°; S2-C5-C6-Si7 167°; S2-C5-C8-O9 74°; C5-C8-O10-H20 178° | 0.00 |
| 2 | C1-S2-C5-C6 54°; S2-C5-C6-Si7 53°; S2-C5-C8-O9 71°; C5-C8-O10-H20 178° | 0.34 |
| 3 | C1-S2-C5-C6 -176°; S2-C5-C6-Si7 175°; S2-C5-C8-O9 -138°; C5-C8-O10-H20 -9°; hydrogen bond O10-H···O4 1.84 Å | 0.69 |
| 4 | C1-S2-C5-C6 -166°; S2-C5-C6-Si7 69°; S2-C5-C8-O9 -74°; C5-C8-O10-H20 -177° | 1.29 |
| 5 | C1-S2-C5-C6 52°; S2-C5-C6-Si7 168°; S2-C5-C8-O9 -116°; C5-C8-O10-H20 180° | 1.85 |

CS(=O)(=O)C[C@H](C(=O)O)C1CCC1

| conformer | shape | relative energy (kcal/mol) |
| --- | --- | --- |
| 1 | C1-S2-C5-C6 107°; S2-C5-C6-C7 -67°; C5-C6-C7-O8 -25°; C6-C7-O9-H20 178°; C5-C6-C10-C11 -64° | 0.00 |
| 2 | C1-S2-C5-C6 109°; S2-C5-C6-C7 -63°; C5-C6-C7-O8 -31°; C6-C7-O9-H20 180°; C5-C6-C10-C11 65° | 0.94 |
| 3 | C1-S2-C5-C6 -51°; S2-C5-C6-C7 -55°; C5-C6-C7-O8 121°; C6-C7-O9-H20 176°; C5-C6-C10-C11 -68° | 1.76 |
| 4 | C1-S2-C5-C6 -152°; S2-C5-C6-C7 74°; C5-C6-C7-O8 37°; C6-C7-O9-H20 -180°; C5-C6-C10-C11 -161° | 1.87 |
| 5 | C1-S2-C5-C6 174°; S2-C5-C6-C7 -74°; C5-C6-C7-O8 144°; C6-C7-O9-H20 -179°; C5-C6-C10-C11 -68° | 1.93 |

CS(=O)(=O)C[C@H](CCO)C(=O)O

| conformer | shape | relative energy (kcal/mol) |
| --- | --- | --- |
| 1 | C1-S2-C5-C6 149°; S2-C5-C6-C7 56°; C5-C6-C7-C8 54°; C6-C7-C8-O9 52°; C7-C8-O9-H23 176° | 0.00 |
| 2 | C1-S2-C5-C6 72°; S2-C5-C6-C7 -137°; C5-C6-C7-C8 69°; C6-C7-C8-O9 55°; C7-C8-O9-H23 70°; hydrogen bond O12-H···O4 1.80 Å | 0.04 |
| 3 | C1-S2-C5-C6 151°; S2-C5-C6-C7 55°; C5-C6-C7-C8 55°; C6-C7-C8-O9 52°; C7-C8-O9-H23 72° | 0.46 |
| 4 | C1-S2-C5-C6 55°; S2-C5-C6-C7 -179°; C5-C6-C7-C8 174°; C6-C7-C8-O9 -61°; C7-C8-O9-H23 176° | 0.72 |
| 5 | C1-S2-C5-C6 92°; S2-C5-C6-C7 -74°; C5-C6-C7-C8 -62°; C6-C7-C8-O9 72°; C7-C8-O9-H23 179° | 1.29 |